Bond dissociation enthalpies (calculated, gas phase, 298.15 K, from a machine-learned potential, ±2 kJ/mol)

COc1ccc(CSSCCCl)cc1:

{"bond": "C-O", "radicals_formed": "[CH3] (methyl radical) + [O]c1ccc(CSSCCCl)cc1", "bond_dissociation_enthalpy_kj_per_mol": 273}
{"bond": "C-O", "radicals_formed": "C[O] (methoxy radical) + ClCCSSCc1cc[c]cc1", "bond_dissociation_enthalpy_kj_per_mol": 429}
{"bond": "C-C", "radicals_formed": "COc1cc[c]cc1 + [CH2]SSCCCl", "bond_dissociation_enthalpy_kj_per_mol": 423}
{"bond": "C-S", "radicals_formed": "[CH2]c1ccc(OC)cc1 + [S]SCCCl", "bond_dissociation_enthalpy_kj_per_mol": 211}
{"bond": "S-S", "radicals_formed": "COc1ccc(C[S])cc1 + [S]CCCl", "bond_dissociation_enthalpy_kj_per_mol": 289}
{"bond": "C-S", "radicals_formed": "COc1ccc(CS[S])cc1 + [CH2]CCl", "bond_dissociation_enthalpy_kj_per_mol": 256}
{"bond": "C-C", "radicals_formed": "[CH2]SSCc1ccc(OC)cc1 + [CH2]Cl", "bond_dissociation_enthalpy_kj_per_mol": 355}
{"bond": "C-Cl", "radicals_formed": "[CH2]CSSCc1ccc(OC)cc1 + [Cl] (chlorine atom)", "bond_dissociation_enthalpy_kj_per_mol": 353}
{"bond": "C-H", "radicals_formed": "[CH2]Oc1ccc(CSSCCCl)cc1 + [H] (hydrogen atom)", "bond_dissociation_enthalpy_kj_per_mol": 414}
{"bond": "C-H", "radicals_formed": "COc1[c]cc(CSSCCCl)cc1 + [H] (hydrogen atom)", "bond_dissociation_enthalpy_kj_per_mol": 472}
{"bond": "C-H", "radicals_formed": "COc1c[c]c(CSSCCCl)cc1 + [H] (hydrogen atom)", "bond_dissociation_enthalpy_kj_per_mol": 472}
{"bond": "C-H", "radicals_formed": "COc1ccc([CH]SSCCCl)cc1 + [H] (hydrogen atom)", "bond_dissociation_enthalpy_kj_per_mol": 364}
{"bond": "C-H", "radicals_formed": "COc1ccc(CSS[CH]CCl)cc1 + [H] (hydrogen atom)", "bond_dissociation_enthalpy_kj_per_mol": 394}
{"bond": "C-H", "radicals_formed": "COc1ccc(CSSC[CH]Cl)cc1 + [H] (hydrogen atom)", "bond_dissociation_enthalpy_kj_per_mol": 407}

COc1ccc(CSSC[Si](C)(C)C)cc1:

{"bond": "C-O", "radicals_formed": "[CH3] (methyl radical) + C[Si](C)(C)CSSCc1ccc([O])cc1", "bond_dissociation_enthalpy_kj_per_mol": 269}
{"bond": "C-O", "radicals_formed": "C[O] (methoxy radical) + C[Si](C)(C)CSSCc1cc[c]cc1", "bond_dissociation_enthalpy_kj_per_mol": 428}
{"bond": "C-C", "radicals_formed": "COc1cc[c]cc1 + [CH2]SSC[Si](C)(C)C", "bond_dissociation_enthalpy_kj_per_mol": 423}
{"bond": "C-S", "radicals_formed": "[CH2]c1ccc(OC)cc1 + C[Si](C)(C)CS[S]", "bond_dissociation_enthalpy_kj_per_mol": 207}
{"bond": "S-S", "radicals_formed": "COc1ccc(C[S])cc1 + C[Si](C)(C)C[S]", "bond_dissociation_enthalpy_kj_per_mol": 278}
{"bond": "C-S", "radicals_formed": "COc1ccc(CS[S])cc1 + [CH2][Si](C)(C)C", "bond_dissociation_enthalpy_kj_per_mol": 254}
{"bond": "C-Si", "radicals_formed": "[CH2]SSCc1ccc(OC)cc1 + C[Si](C)C", "bond_dissociation_enthalpy_kj_per_mol": 370}
{"bond": "C-Si", "radicals_formed": "COc1ccc(CSSC[Si](C)C)cc1 + [CH3] (methyl radical)", "bond_dissociation_enthalpy_kj_per_mol": 388}
{"bond": "C-H", "radicals_formed": "[CH2]Oc1ccc(CSSC[Si](C)(C)C)cc1 + [H] (hydrogen atom)", "bond_dissociation_enthalpy_kj_per_mol": 408}
{"bond": "C-H", "radicals_formed": "COc1[c]cc(CSSC[Si](C)(C)C)cc1 + [H] (hydrogen atom)", "bond_dissociation_enthalpy_kj_per_mol": 470}
{"bond": "C-H", "radicals_formed": "COc1c[c]c(CSSC[Si](C)(C)C)cc1 + [H] (hydrogen atom)", "bond_dissociation_enthalpy_kj_per_mol": 473}
{"bond": "C-H", "radicals_formed": "COc1ccc([CH]SSC[Si](C)(C)C)cc1 + [H] (hydrogen atom)", "bond_dissociation_enthalpy_kj_per_mol": 366}
{"bond": "C-H", "radicals_formed": "COc1ccc(CSS[CH][Si](C)(C)C)cc1 + [H] (hydrogen atom)", "bond_dissociation_enthalpy_kj_per_mol": 380}
{"bond": "C-H", "radicals_formed": "[CH2][Si](C)(C)CSSCc1ccc(OC)cc1 + [H] (hydrogen atom)", "bond_dissociation_enthalpy_kj_per_mol": 424}

CP(C)CSSCC#N:

{"bond": "C-P", "radicals_formed": "[CH3] (methyl radical) + C[P]CSSCC#N", "bond_dissociation_enthalpy_kj_per_mol": 310}
{"bond": "C-P", "radicals_formed": "C[P]C + [CH2]SSCC#N", "bond_dissociation_enthalpy_kj_per_mol": 291}
{"bond": "C-S", "radicals_formed": "[CH2]P(C)C + N#CCS[S]", "bond_dissociation_enthalpy_kj_per_mol": 241}
{"bond": "S-S", "radicals_formed": "CP(C)C[S] + N#CC[S]", "bond_dissociation_enthalpy_kj_per_mol": 281}
{"bond": "C-S", "radicals_formed": "CP(C)CS[S] + [CH2]C#N", "bond_dissociation_enthalpy_kj_per_mol": 209}
{"bond": "C-C", "radicals_formed": "[CH2]SSCP(C)C + [C]#N", "bond_dissociation_enthalpy_kj_per_mol": 473}
{"bond": "C-H", "radicals_formed": "[CH2]P(C)CSSCC#N + [H] (hydrogen atom)", "bond_dissociation_enthalpy_kj_per_mol": 406}
{"bond": "C-H", "radicals_formed": "CP(C)[CH]SSCC#N + [H] (hydrogen atom)", "bond_dissociation_enthalpy_kj_per_mol": 385}
{"bond": "C-H", "radicals_formed": "CP(C)CSS[CH]C#N + [H] (hydrogen atom)", "bond_dissociation_enthalpy_kj_per_mol": 366}